Vibrations, computed (gas phase, harmonic)

**COc1ccc2ccc(CN)cc2n1, C11H12N2O**

Vibrational wavenumbers, cm⁻¹: 44, 85, 102, 150, 164, 201, 204, 246, 299, 318, 347, 386, 428, 456, 482, 521, 560, 630, 643, 690, 705, 785, 794, 800, 816, 846, 861, 912, 965, 979, 982, 992, 1006, 1066, 1072, 1131, 1159, 1173, 1185, 1198, 1222, 1229, 1272, 1289, 1317, 1346, 1389, 1415, 1430, 1462, 1475, 1493, 1507, 1511, 1516, 1554, 1620, 1656, 1660, 1675, 3000, 3055, 3057, 3133, 3168, 3174, 3183, 3184, 3204, 3220, 3502, 3592
Zero-point energy: 562 kJ/mol
Entropy at 298.15 K (vibrations below 60 cm^-1 counted as 60): 454.1 J/(mol K)
Rotational constants (GHz): 1.588, 0.386, 0.317

**CC(C)(C)[C@H]1CC[C@H](CCO)C1, C11H22O**

Vibrational wavenumbers, cm⁻¹: 9, 50, 99, 111, 142, 198, 224, 225, 257, 260, 275, 304, 317, 338, 359, 381, 425, 459, 480, 511, 551, 588, 751, 811, 841, 869, 892, 942, 948, 948, 956, 960, 970, 999, 1012, 1033, 1044, 1057, 1088, 1101, 1132, 1154, 1158, 1170, 1234, 1245, 1256, 1261, 1271, 1292, 1297, 1306, 1327, 1331, 1348, 1357, 1376, 1384, 1399, 1403, 1410, 1429, 1455, 1477, 1484, 1490, 1492, 1495, 1499, 1509, 1514, 1517, 1524, 1529, 2997, 3004, 3015, 3019, 3021, 3024, 3032, 3036, 3042, 3043, 3047, 3073, 3088, 3092, 3094, 3097, 3100, 3102, 3106, 3108, 3115, 3862
Zero-point energy: 828 kJ/mol
Entropy at 298.15 K (vibrations below 60 cm^-1 counted as 60): 480.9 J/(mol K)
Rotational constants (GHz): 1.612, 0.478, 0.427

**CC(C)(C)[C@H]1CC[C@@H](CCO)C1, C11H22O**

Vibrational wavenumbers, cm⁻¹: 16, 57, 61, 88, 137, 175, 220, 226, 263, 264, 266, 286, 306, 344, 372, 377, 418, 449, 493, 510, 548, 600, 766, 802, 820, 867, 892, 940, 948, 949, 956, 967, 971, 987, 1030, 1039, 1041, 1054, 1085, 1107, 1127, 1148, 1173, 1192, 1230, 1252, 1257, 1259, 1276, 1282, 1298, 1302, 1318, 1331, 1348, 1356, 1378, 1390, 1399, 1402, 1413, 1429, 1456, 1477, 1485, 1490, 1492, 1493, 1496, 1511, 1513, 1520, 1525, 1530, 2994, 3005, 3018, 3020, 3021, 3023, 3024, 3033, 3042, 3047, 3060, 3074, 3086, 3090, 3093, 3097, 3101, 3105, 3108, 3108, 3114, 3861
Zero-point energy: 828 kJ/mol
Entropy at 298.15 K (vibrations below 60 cm^-1 counted as 60): 488.4 J/(mol K)
Rotational constants (GHz): 2.131, 0.406, 0.390

**C[P@](CCC(=O)n1cc(COc2ccccc2)cn1)C1CC1, C17H21N2O2P**

Vibrational wavenumbers, cm⁻¹: 11, 16, 23, 28, 42, 59, 73, 83, 98, 113, 144, 151, 161, 170, 192, 214, 222, 234, 248, 308, 328, 353, 381, 419, 424, 462, 516, 546, 554, 574, 622, 629, 647, 670, 703, 703, 722, 755, 760, 765, 799, 816, 831, 836, 844, 869, 880, 898, 901, 905, 914, 933, 950, 961, 978, 997, 1008, 1014, 1034, 1040, 1045, 1056, 1070, 1070, 1087, 1090, 1105, 1131, 1161, 1171, 1185, 1194, 1204, 1211, 1219, 1244, 1268, 1273, 1305, 1306, 1316, 1325, 1330, 1359, 1372, 1400, 1426, 1434, 1454, 1466, 1471, 1472, 1473, 1476, 1492, 1506, 1520, 1535, 1636, 1639, 1653, 1793, 3015, 3026, 3034, 3060, 3062, 3083, 3103, 3114, 3120, 3128, 3141, 3145, 3184, 3191, 3205, 3212, 3220, 3228, 3240, 3248, 3279
Zero-point energy: 924 kJ/mol
Entropy at 298.15 K (vibrations below 60 cm^-1 counted as 60): 656.9 J/(mol K)
Rotational constants (GHz): 0.934, 0.066, 0.065

**C=Cc1cc2cccc(OC)c2[nH]1, C11H11NO**

Vibrational wavenumbers, cm⁻¹: 65, 81, 127, 136, 188, 234, 249, 291, 312, 343, 401, 406, 484, 552, 556, 569, 610, 624, 639, 728, 741, 754, 780, 814, 867, 877, 899, 962, 992, 1006, 1009, 1053, 1078, 1132, 1162, 1184, 1196, 1218, 1240, 1290, 1317, 1340, 1361, 1411, 1439, 1466, 1475, 1487, 1504, 1519, 1541, 1574, 1633, 1674, 1688, 3025, 3094, 3151, 3158, 3179, 3186, 3203, 3218, 3245, 3248, 3692
Zero-point energy: 512 kJ/mol
Entropy at 298.15 K (vibrations below 60 cm^-1 counted as 60): 437.4 J/(mol K)
Rotational constants (GHz): 1.371, 0.596, 0.416

**N#CC[C@](O)(C#N)CO, C5H6N2O2**

Vibrational wavenumbers, cm⁻¹: 69, 116, 133, 147, 190, 265, 328, 362, 389, 397, 430, 466, 509, 571, 649, 761, 906, 923, 979, 1065, 1106, 1128, 1152, 1252, 1287, 1323, 1386, 1404, 1432, 1473, 1505, 2288, 2299, 3054, 3080, 3127, 3138, 3783, 3823
Zero-point energy: 291 kJ/mol
Entropy at 298.15 K (vibrations below 60 cm^-1 counted as 60): 396.7 J/(mol K)
Rotational constants (GHz): 2.071, 1.402, 1.019